Enthalpies of homolysis (calculated, isolated molecules, 298.15 K, ±0.02 eV)

CS(=O)(=O)N1CC(Br)CC1=O:

bond  radicals formed                    enthalpy of homolysis (eV)
C-S   [CH3] + O=C1CC(Br)CN1[S](=O)=O     3.431
N-S   C[S](=O)=O + O=C1CC(Br)C[N]1       3.361
C-Br  CS(=O)(=O)N1C[CH]CC1=O + [Br]      2.959
C-H   [CH2]S(=O)(=O)N1CC(Br)CC1=O + [H]  4.549
C-H   CS(=O)(=O)N1[CH]C(Br)CC1=O + [H]   3.971
C-H   CS(=O)(=O)N1C[C](Br)CC1=O + [H]    4.243
C-H   CS(=O)(=O)N1CC(Br)[CH]C1=O + [H]   4.086

COCCN(C)C=O:

bond  radicals formed         enthalpy of homolysis (eV)
C-O   [CH3] + CN(C=O)CC[O]    3.634
C-O   C[O] + [CH2]CN(C)C=O    3.779
C-C   [CH2]OC + [CH2]N(C)C=O  3.492
C-N   [CH2]COC + C[N]C=O      4.114
C-N   COCC[N]C=O + [CH3]      4.071
C-N   C[N]CCOC + [CH]=O       4.141
C-H   [CH2]OCCN(C)C=O + [H]   4.183
C-H   CO[CH]CN(C)C=O + [H]    4.149
C-H   COC[CH]N(C)C=O + [H]    4.067
C-H   [CH2]N(C=O)CCOC + [H]   4.079
C-H   COCCN(C)[C]=O + [H]     4.101

CC(=O)OCC(CN)c1ccc(C#N)cc1:

bond  radicals formed                        enthalpy of homolysis (eV)
C-C   [CH3] + N#Cc1ccc(C(CN)CO[C]=O)cc1      4.099
C-O   C[C]=O + N#Cc1ccc(C(CN)C[O])cc1        4.316
C-O   CC([O])=O + [CH2]C(CN)c1ccc(C#N)cc1    3.846
C-C   [CH2]OC(C)=O + N#Cc1ccc([CH]CN)cc1     3.351
C-C   CC(=O)OC[CH]c1ccc(C#N)cc1 + [CH2]N     3.077
C-N   [CH2]C(COC(C)=O)c1ccc(C#N)cc1 + [NH2]  3.756
C-C   CC(=O)OC[CH]CN + N#Cc1cc[c]cc1         4.498
C-C   CC(=O)OCC(CN)c1cc[c]cc1 + [C]#N        5.818
C-H   [CH2]C(=O)OCC(CN)c1ccc(C#N)cc1 + [H]   4.278
C-H   CC(=O)O[CH]C(CN)c1ccc(C#N)cc1 + [H]    4.251
C-H   CC(=O)OC[C](CN)c1ccc(C#N)cc1 + [H]     3.833
C-H   CC(=O)OCC([CH]N)c1ccc(C#N)cc1 + [H]    3.957
N-H   CC(=O)OCC(C[NH])c1ccc(C#N)cc1 + [H]    4.325
C-H   CC(=O)OCC(CN)c1[c]cc(C#N)cc1 + [H]     4.894
C-H   CC(=O)OCC(CN)c1c[c]c(C#N)cc1 + [H]     4.964

CSc1ccc2c(CO)c[nH]c2c1:

bond  radicals formed                   enthalpy of homolysis (eV)
C-S   [CH3] + OCc1c[nH]c2cc([S])ccc12   2.799
C-S   C[S] + OCc1c[nH]c2c[c]ccc12       3.730
C-C   CSc1ccc2[c]c[nH]c2c1 + [CH2]O     4.631
C-O   [CH2]c1c[nH]c2cc(SC)ccc12 + [OH]  3.517
C-H   [CH2]Sc1ccc2c(CO)c[nH]c2c1 + [H]  4.045
C-H   CSc1[c]cc2c(CO)c[nH]c2c1 + [H]    4.874
C-H   CSc1c[c]c2c(CO)c[nH]c2c1 + [H]    4.926
C-H   CSc1ccc2c([CH]O)c[nH]c2c1 + [H]   3.693
O-H   CSc1ccc2c(C[O])c[nH]c2c1 + [H]    4.587
C-H   CSc1ccc2c(CO)[c][nH]c2c1 + [H]    5.172
N-H   CSc1ccc2c(c1)[N]C=C2CO + [H]      3.878
C-H   CSc1[c]c2[nH]cc(CO)c2cc1 + [H]    4.892

CNC1CNCCC(NN)CC1C(=O)Nc1ccccc1C(=O)O:

bond  radicals formed                                 enthalpy of homolysis (eV)
C-N   [CH3] + [NH]C1CNCCC(NN)CC1C(=O)Nc1ccccc1C(=O)O  3.594
C-N   C[NH] + NNC1CCNC[CH]C(C(=O)Nc2ccccc2C(=O)O)C1   3.486
C-N   CNC1CNCC[CH]CC1C(=O)Nc1ccccc1C(=O)O + [NH]N     2.793
N-N   CNC1CNCCC([NH])CC1C(=O)Nc1ccccc1C(=O)O + [NH2]  2.853
C-C   CNC1[CH]CC(NN)CCNC1 + O=[C]Nc1ccccc1C(=O)O      3.744
C-N   CNC1CNCCC(NN)CC1[C]=O + [NH]c1ccccc1C(=O)O      3.653
C-N   CNC1CNCCC(NN)CC1C([NH])=O + O=C(O)c1[c]cccc1    4.973
C-C   CNC1CNCCC(NN)CC1C(=O)Nc1[c]cccc1 + O=[C]O       4.597
C-O   CNC1CNCCC(NN)CC1C(=O)Nc1ccccc1[C]=O + [OH]      4.801
C-H   [CH2]NC1CNCCC(NN)CC1C(=O)Nc1ccccc1C(=O)O + [H]  4.051
N-H   C[N]C1CNCCC(NN)CC1C(=O)Nc1ccccc1C(=O)O + [H]    4.153
C-H   CN[C]1CNCCC(NN)CC1C(=O)Nc1ccccc1C(=O)O + [H]    3.828
C-H   CNC1[CH]NCCC(NN)CC1C(=O)Nc1ccccc1C(=O)O + [H]   3.980
N-H   CNC1C[N]CCC(NN)CC1C(=O)Nc1ccccc1C(=O)O + [H]    4.030
C-H   CNC1CN[CH]CC(NN)CC1C(=O)Nc1ccccc1C(=O)O + [H]   3.957
C-H   CNC1CNC[CH]C(NN)CC1C(=O)Nc1ccccc1C(=O)O + [H]   4.252
C-H   CNC1CNCC[C](NN)CC1C(=O)Nc1ccccc1C(=O)O + [H]    3.841
N-H   CNC1CNCCC([N]N)CC1C(=O)Nc1ccccc1C(=O)O + [H]    3.470
N-H   CNC1CNCCC(N[NH])CC1C(=O)Nc1ccccc1C(=O)O + [H]   3.355
C-H   CNC1CNCCC(NN)[CH]C1C(=O)Nc1ccccc1C(=O)O + [H]   4.110
C-H   CNC1CNCCC(NN)C[C]1C(=O)Nc1ccccc1C(=O)O + [H]    3.981
N-H   CNC1CNCCC(NN)CC1C(=O)[N]c1ccccc1C(=O)O + [H]    4.239
C-H   CNC1CNCCC(NN)CC1C(=O)Nc1[c]cccc1C(=O)O + [H]    4.945
C-H   CNC1CNCCC(NN)CC1C(=O)Nc1c[c]ccc1C(=O)O + [H]    4.894
C-H   CNC1CNCCC(NN)CC1C(=O)Nc1cc[c]cc1C(=O)O + [H]    4.964
C-H   CNC1CNCCC(NN)CC1C(=O)Nc1ccc[c]c1C(=O)O + [H]    4.879
O-H   CNC1CNCCC(NN)CC1C(=O)Nc1ccccc1C([O])=O + [H]    3.964

c1cc(C2CCN2)ccn1:

bond  radicals formed            enthalpy of homolysis (eV)
C-C   [c]1ccncc1 + [CH]1CCN1     4.368
C-H   [c]1cc(C2CCN2)ccn1 + [H]   4.648
C-H   [c]1cnccc1C1CCN1 + [H]     4.898
C-H   c1cc([C]2CCN2)ccn1 + [H]   3.500
C-H   [CH]1CNC1c1ccncc1 + [H]    4.432
C-H   [CH]1CC(c2ccncc2)N1 + [H]  4.103
N-H   c1cc(C2CC[N]2)ccn1 + [H]   4.140